Conformers, computed (isolated molecules, atoms numbered as in the SMILES, hydrogens last, ±0.4 kJ/mol)

COCc1ccc(C(=O)O)s1:

{"conformer": "1", "shape": "C1-O2-C3-C4 67°; O2-C3-C4-C5 -128°; C6-C7-C8-O9 179°; C7-C8-O10-H19 180°", "energy_above_the_lowest_kj_per_mol": 0.0}
{"conformer": "2", "shape": "C1-O2-C3-C4 -67°; O2-C3-C4-C5 -55°; C6-C7-C8-O9 0°; C7-C8-O10-H19 -180°", "energy_above_the_lowest_kj_per_mol": 2.1}
{"conformer": "3", "shape": "C1-O2-C3-C4 180°; O2-C3-C4-C5 0°; C6-C7-C8-O9 180°; C7-C8-O10-H19 180°", "energy_above_the_lowest_kj_per_mol": 4.2}
{"conformer": "4", "shape": "C1-O2-C3-C4 -180°; O2-C3-C4-C5 0°; C6-C7-C8-O9 0°; C7-C8-O10-H19 180°", "energy_above_the_lowest_kj_per_mol": 4.8}
{"conformer": "5", "shape": "C1-O2-C3-C4 68°; O2-C3-C4-C5 54°; C6-C7-C8-O9 -177°; C7-C8-O10-H19 2°", "energy_above_the_lowest_kj_per_mol": 24.7}

COCc1ccc(C(C)=O)s1:

{"conformer": "1", "shape": "C1-O2-C3-C4 -69°; O2-C3-C4-C5 -50°; C6-C7-C8-C9 0°", "energy_above_the_lowest_kj_per_mol": 0.0}
{"conformer": "2", "shape": "C1-O2-C3-C4 -67°; O2-C3-C4-C5 124°; C6-C7-C8-C9 -179°", "energy_above_the_lowest_kj_per_mol": 0.7}
{"conformer": "3", "shape": "C1-O2-C3-C4 -180°; O2-C3-C4-C5 0°; C6-C7-C8-C9 0°", "energy_above_the_lowest_kj_per_mol": 2.0}
{"conformer": "4", "shape": "C1-O2-C3-C4 178°; O2-C3-C4-C5 137°; C6-C7-C8-C9 -180°", "energy_above_the_lowest_kj_per_mol": 3.8}
{"conformer": "5", "shape": "C1-O2-C3-C4 -177°; O2-C3-C4-C5 19°; C6-C7-C8-C9 -180°", "energy_above_the_lowest_kj_per_mol": 6.5}

COCc1ccc(C(N)=O)s1:

{"conformer": "1", "shape": "C1-O2-C3-C4 67°; O2-C3-C4-C5 -128°; C6-C7-C8-N9 172°; C7-C8-N9-H19 -173°", "energy_above_the_lowest_kj_per_mol": 0.0}
{"conformer": "2", "shape": "C1-O2-C3-C4 -69°; O2-C3-C4-C5 -50°; C6-C7-C8-N9 -8°; C7-C8-N9-H19 -20°", "energy_above_the_lowest_kj_per_mol": 2.7}
{"conformer": "3", "shape": "C1-O2-C3-C4 -177°; O2-C3-C4-C5 -135°; C6-C7-C8-N9 170°; C7-C8-N9-H19 -19°", "energy_above_the_lowest_kj_per_mol": 2.9}
{"conformer": "4", "shape": "C1-O2-C3-C4 -179°; O2-C3-C4-C5 10°; C6-C7-C8-N9 -8°; C7-C8-N9-H19 -20°", "energy_above_the_lowest_kj_per_mol": 5.2}
{"conformer": "5", "shape": "C1-O2-C3-C4 178°; O2-C3-C4-C5 -12°; C6-C7-C8-N9 170°; C7-C8-N9-H19 -20°", "energy_above_the_lowest_kj_per_mol": 6.7}